Geometry and vibrations, calculated (isolated molecules, Å, at the energy minimum)

CS[C@H]1CCCC[C@H]2CCOC[C@@H]2C1, C12H22OS

Frequencies (harmonic, cm-1): 48, 72, 85, 111, 155, 176, 195, 213, 246, 279, 292, 312, 331, 359, 374, 402, 449, 472, 479, 531, 564, 612, 716, 734, 749, 812, 819, 850, 891, 914, 932, 947, 971, 973, 976, 990, 1004, 1033, 1049, 1071, 1085, 1114, 1127, 1130, 1139, 1169, 1180, 1198, 1203, 1225, 1230, 1257, 1279, 1286, 1298, 1311, 1324, 1332, 1349, 1355, 1358, 1373, 1382, 1386, 1391, 1396, 1400, 1408, 1413, 1423, 1474, 1478, 1488, 1490, 1491, 1495, 1497, 1507, 1510, 1528, 2948, 2968, 2973, 3016, 3020, 3021, 3024, 3031, 3034, 3039, 3040, 3044, 3057, 3061, 3074, 3076, 3082, 3090, 3096, 3104, 3123, 3142
Zero-point energy: 205.5 kcal/mol
Entropy at 298.15 K (vibrations below 60 cm^-1 counted as 60): 489.6 J/(mol K)
Rotational constants (GHz): 0.760, 0.489, 0.329

36
CS[C@H]1CCCC[C@H]2CCOC[C@@H]2C1 C12H22OS
C -3.217 -0.914 -2.377
S -1.434 -0.921 -2.627
C -0.863 -1.511 -1.000
C 0.599 -1.899 -1.192
C 1.293 -2.541 0.007
C 1.523 -1.675 1.253
C 1.967 -0.230 0.983
C 0.883 0.849 1.064
C 1.547 2.226 1.003
C 0.529 3.346 1.075
O -0.428 3.232 0.040
C -1.126 2.011 0.138
C -0.228 0.783 0.006
C -1.113 -0.469 0.091
H -3.522 -0.185 -1.629
H -3.570 -1.904 -2.095
H -3.662 -0.639 -3.329
H -1.443 -2.411 -0.773
H 0.646 -2.603 -2.024
H 1.160 -1.020 -1.514
H 0.752 -3.445 0.296
H 2.271 -2.876 -0.347
H 2.293 -2.173 1.844
H 0.637 -1.666 1.888
H 2.469 -0.164 0.013
H 2.724 0.042 1.723
H 0.396 0.754 2.045
H 2.103 2.315 0.066
H 2.264 2.329 1.821
H 0.019 3.329 2.048
H 0.999 4.320 0.952
H -1.864 2.013 -0.664
H -1.660 1.966 1.100
H 0.228 0.841 -0.988
H -2.163 -0.170 0.034
H -1.007 -0.940 1.068

O=C(CC1CC1)c1cccc(CO)c1, C12H14O2

Frequencies (harmonic, cm-1): 21, 31, 54, 61, 123, 140, 178, 185, 269, 293, 317, 358, 391, 410, 436, 482, 510, 592, 625, 701, 714, 733, 782, 806, 825, 848, 878, 913, 933, 947, 968, 987, 1004, 1007, 1016, 1046, 1062, 1079, 1080, 1114, 1132, 1141, 1188, 1202, 1205, 1215, 1230, 1257, 1296, 1313, 1328, 1347, 1374, 1416, 1419, 1473, 1476, 1490, 1513, 1519, 1523, 1634, 1653, 1736, 3033, 3053, 3097, 3111, 3145, 3150, 3168, 3184, 3190, 3197, 3209, 3232, 3245, 3833
Zero-point energy: 147.0 kcal/mol
Entropy at 298.15 K (vibrations below 60 cm^-1 counted as 60): 485.3 J/(mol K)
Rotational constants (GHz): 1.656, 0.321, 0.294

28
O=C(CC1CC1)c1cccc(CO)c1 C12H14O2
O -0.653 0.210 -2.320
C -0.551 -0.446 -1.301
C -1.540 -1.550 -0.999
C -2.541 -1.097 0.041
C -3.954 -1.597 -0.044
C -3.637 -0.167 -0.390
C 0.522 -0.137 -0.306
C 0.769 -0.942 0.803
C 1.798 -0.620 1.684
C 2.574 0.508 1.465
C 2.333 1.329 0.359
C 3.181 2.552 0.131
O 4.572 2.271 0.186
C 1.313 0.996 -0.519
H -2.058 -1.769 -1.931
H -1.029 -2.456 -0.670
H -2.145 -0.940 1.035
H -4.194 -2.268 -0.855
H -4.480 -1.789 0.878
H -3.656 0.115 -1.433
H -3.954 0.602 0.297
H 0.172 -1.825 0.985
H 1.991 -1.251 2.540
H 3.380 0.759 2.141
H 2.908 3.014 -0.821
H 3.007 3.284 0.919
H 4.763 1.610 -0.482
H 1.110 1.604 -1.391

CO/C=C\[C@H]1C[C@@H]1C(N)=O, C7H11NO2

Frequencies (harmonic, cm-1): 27, 36, 41, 88, 161, 182, 217, 266, 332, 339, 393, 430, 538, 553, 618, 726, 736, 755, 812, 831, 920, 933, 948, 1003, 1040, 1072, 1091, 1111, 1125, 1150, 1160, 1184, 1220, 1238, 1282, 1301, 1368, 1427, 1458, 1487, 1505, 1507, 1515, 1628, 1720, 1762, 3024, 3093, 3149, 3152, 3153, 3158, 3185, 3198, 3251, 3600, 3736
Zero-point energy: 110.0 kcal/mol
Entropy at 298.15 K (vibrations below 60 cm^-1 counted as 60): 437.3 J/(mol K)
Rotational constants (GHz): 2.003, 0.866, 0.654

21
CO/C=C\[C@H]1C[C@@H]1C(N)=O C7H11NO2
C 0.621 2.725 -1.383
O 0.419 1.544 -0.625
C 0.524 1.738 0.718
C 0.484 0.742 1.605
C 0.337 -0.695 1.281
C -0.888 -1.441 1.707
C -0.684 -1.123 0.251
C -0.278 -2.236 -0.645
N -0.581 -2.049 -1.963
O 0.274 -3.243 -0.241
H 0.505 2.453 -2.427
H -0.117 3.487 -1.123
H 1.624 3.123 -1.223
H 0.633 2.769 1.034
H 0.582 1.024 2.645
H 1.242 -1.289 1.273
H -0.764 -2.477 1.983
H -1.660 -0.887 2.219
H -1.284 -0.336 -0.181
H -0.808 -1.129 -2.289
H -0.183 -2.699 -2.616